Conformers (computed, isolated molecules, atoms numbered as in the SMILES, hydrogens last, ±0.1 kcal/mol):

CP(C)[C@@]1(O)[C@@H](S)[C@H](C(=O)Oc2nnsn2)C[C@@]1(Cl)NN

conformer  shape                                                                                            ΔE (kcal/mol)
1          C1-P2-C4-O5 -53°; P2-C4-O5-H28 -77°; C4-C6-S7-H30 62°; C6-C8-C9-O10 -41°; C8-C9-O11-C12 9°       0.00
2          C1-P2-C4-O5 -46°; P2-C4-O5-H28 -76°; C4-C6-S7-H30 61°; C6-C8-C9-O10 130°; C8-C9-O11-C12 -175°    1.00
3          C1-P2-C4-O5 -179°; P2-C4-O5-H28 -61°; C4-C6-S7-H30 64°; C6-C8-C9-O10 4°; C8-C9-O11-C12 175°      1.72
4          C1-P2-C4-O5 56°; P2-C4-O5-H28 -90°; C4-C6-S7-H30 -51°; C6-C8-C9-O10 -133°; C8-C9-O11-C12 175°    2.51
5          C1-P2-C4-O5 179°; P2-C4-O5-H28 -67°; C4-C6-S7-H30 -140°; C6-C8-C9-O10 -131°; C8-C9-O11-C12 175°  2.73

CP(C)[C@@]1(O)[C@H](S)[C@@H](C(=O)Oc2nnsn2)C[C@@]1(Cl)NN

conformer  shape                                                                                            ΔE (kcal/mol)
1          C1-P2-C4-O5 37°; P2-C4-O5-H28 -75°; C4-C6-S7-H30 -49°; C6-C8-C9-O10 -19°; C8-C9-O11-C12 -179°    0.00
2          C1-P2-C4-O5 37°; P2-C4-O5-H28 -73°; C4-C6-S7-H30 162°; C6-C8-C9-O10 -26°; C8-C9-O11-C12 174°     0.55
3          C1-P2-C4-O5 -36°; P2-C4-O5-H28 -73°; C4-C6-S7-H30 -53°; C6-C8-C9-O10 -123°; C8-C9-O11-C12 -179°  2.03
4          C1-P2-C4-O5 -66°; P2-C4-O5-H28 92°; C4-C6-S7-H30 -130°; C6-C8-C9-O10 128°; C8-C9-O11-C12 176°    2.08
5          C1-P2-C4-O5 47°; P2-C4-O5-H28 92°; C4-C6-S7-H30 78°; C6-C8-C9-O10 134°; C8-C9-O11-C12 -174°      3.93

CP(C)[C@@]1(O)CC[C@@H](C=O)C1

conformer  shape                                                    ΔE (kcal/mol)
1          C1-P2-C4-O5 75°; P2-C4-O5-H18 51°; C7-C8-C9-O10 114°     0.00
2          C1-P2-C4-O5 -173°; P2-C4-O5-H18 -56°; C7-C8-C9-O10 112°  0.33
3          C1-P2-C4-O5 -47°; P2-C4-O5-H18 66°; C7-C8-C9-O10 117°    0.60
4          C1-P2-C4-O5 -51°; P2-C4-O5-H18 73°; C7-C8-C9-O10 -3°     0.82
5          C1-P2-C4-O5 176°; P2-C4-O5-H18 55°; C7-C8-C9-O10 -1°     1.03